# Reaction thermochemistry (calculated, gas phase, 298.15 K, ±0.6 kcal/mol)

reaction,type,reaction enthalpy (kcal/mol),Gibbs energy of reaction (kcal/mol)
CN(CBr)C(=O)CF + C -> CCF + CN(C=O)CBr,exchange of groups with methane,1.8,-0.3
CN(CBr)C(=O)CF + Cl -> CN(CCl)C(=O)CF + Br,exchange of bromine for chlorine,2.4,2.4
CN(CBr)C(=O)CF + N -> CN(CN)C(=O)CF + Br,exchange of bromine for amino,2.8,3.4
CN(CBr)C(=O)CF + ClCl -> O=C(CF)N(CCl)CBr + Cl,chlorination of a saturated carbon,-27.7,-26.9
NC1CC=CCC1 + Br -> NC1CCCC(Br)C1,addition of hydrogen bromide to the C=C bond,-18.1,-7.1
NC1CC=CCC1 + Br -> NC1CCC(Br)CC1,addition of hydrogen bromide to the C=C bond,-18.4,-7.3
NC1CC=CCC1 + BrBr -> NC1CCC(Br)C(Br)C1,addition of bromine to the C=C bond,-30.8,-19.1
NC1CC=CCC1 + Cl -> NC1CCCC(Cl)C1,addition of hydrogen chloride to the C=C bond,-16.2,-5.2
CON1CC1C#N + ClCl -> CON1CC1(Cl)C#N + Cl,chlorination of a saturated carbon,-24.0,-23.2
CON1CC1C#N + O -> CON1CC1C(N)=O,addition of water to the C≡N bond,-21.8,-10.4
CON1CC1C#N + ClCl -> N#CC1CN1OCCl + Cl,chlorination of a saturated carbon,-31.4,-30.6
CON1CC1C#N + C -> C#N + CON1CC1C,exchange of groups with methane,5.7,5.1
CCN1CCC(C(C)=O)CC1=O + ClCl -> CCN1CCC(C(=O)CCl)CC1=O + Cl,chlorination of a saturated carbon,-25.0,-24.2
CCN1CCC(C(C)=O)CC1=O + CN -> CCN1CCC(C(C)=NC)CC1=O + O,imine formation with methylamine,-1.0,-0.6
CCN1CCC(C(C)=O)CC1=O + CO -> CCN1CCC(C(C)(O)OC)CC1=O,addition of methanol to the carbonyl group,-8.9,4.4
CCN1CCC(C(C)=O)CC1=O + NO -> CCN1CCC(C(C)=NO)CC1=O + O,oxime formation,-11.1,-10.1
COC1CCN(NC(C)=O)CC1 + ClCl -> CC(=O)NN1CCC(OCCl)CC1 + Cl,chlorination of a saturated carbon,-31.7,-30.8
COC1CCN(NC(C)=O)CC1 + O -> CC(=O)O + COC1CCN(N)CC1,hydrolysis of the C(=O)-N bond,4.2,2.9
COC1CCN(NC(C)=O)CC1 + ClCl -> COC1CCN(NC(=O)CCl)CC1 + Cl,chlorination of a saturated carbon,-25.4,-24.1
COC1CCN(NC(C)=O)CC1 + C -> CC + COC1CCN(NC=O)CC1,exchange of groups with methane,9.0,8.4
CC(=O)CC(=O)N(C)CC=O + C#N -> CC(=O)CC(=O)N(C)CC(O)C#N,addition of hydrogen cyanide to the carbonyl group,-16.5,-4.5
CC(=O)CC(=O)N(C)CC=O + OO -> CC(=O)CC(=O)N(C)CC(=O)O + O,oxidation of the C(=O)-H group with hydrogen peroxide,-88.5,-87.1
CC(=O)CC(=O)N(C)CC=O + O -> CC(=O)CC(=O)N(C)CC(O)O,hydration of the carbonyl group,-9.5,2.3
CC(=O)CC(=O)N(C)CC=O + [H][H] -> CC(O)CC(=O)N(C)CC=O,hydrogenation of the C=O bond,-15.4,-6.3